Reaction enthalpies from bond strengths (computed, isolated molecules, 298.15 K, bond dissociation enthalpies in kcal/mol, from a machine-learned potential, ±0.5 kcal/mol)

FC(F)(F)CCCS + hydrogen, [H][H] -> fluoroform, FC(F)F + CCCS: ΔH -2.5 kcal/mol
  broken: C-C in FC(F)(F)CCCS 101.4, H-H in hydrogen, [H][H] 104.1
  formed: C-H in fluoroform, FC(F)F 106.6, C-H in CCCS 101.4

O=[N+]([O-])c1ccnc(Cl)n1 + ammonia, N -> N[N+](=O)[O-] + Clc1ncccn1: ΔH 11.0 kcal/mol
  broken: N-C in O=[N+]([O-])c1ccnc(Cl)n1 62.8, N-H in ammonia, N 107.2
  formed: N-N in N[N+](=O)[O-] 51.5, C-H in Clc1ncccn1 107.5

COc1cncc(N)c1 + hydrogen sulfide, S -> Nc1cncc(S)c1 + methanol, CO: ΔH -0.3 kcal/mol
  broken: C-O in COc1cncc(N)c1 101.3, S-H in hydrogen sulfide, S 90.9
  formed: C-S in Nc1cncc(S)c1 87.8, O-H in methanol, CO 104.7

CC(=O)Oc1ccc2cccc(S)c2c1 + chlorine, ClCl -> CC(=O)OCl + Sc1cccc2ccc(Cl)cc12: ΔH 14.2 kcal/mol
  broken: O-C in CC(=O)Oc1ccc2cccc(S)c2c1 100.2, Cl-Cl in chlorine, ClCl 57.8
  formed: O-Cl in CC(=O)OCl 47.0, C-Cl in Sc1cccc2ccc(Cl)cc12 96.8